**Calculated conformers (gas phase, atoms numbered as in the SMILES, hydrogens last, from a machine-learned potential, ±0.004 eV)**

COC(=O)[C@@H]1CCC[C@@H](C)C1

conformer: shape, relative energy (eV)
1: C1-O2-C3-O4 1°; O2-C3-C5-C6 -163°; C3 on C5 equatorial; C10 on C9 axial, 0.000
2: C1-O2-C3-O4 -1°; O2-C3-C5-C6 -81°; C3 on C5 equatorial; C10 on C9 axial, 0.003
3: C1-O2-C3-O4 0°; O2-C3-C5-C6 61°; C3 on C5 equatorial; C10 on C9 axial, 0.030
4: C1-O2-C3-O4 -1°; O2-C3-C5-C6 -74°, 0.176
5: C1-O2-C3-O4 -2°; O2-C3-C5-C6 -89°, 0.184

COC(=O)[C@@H]1CCC[C@@H](Cl)C1

1: C1-O2-C3-O4 0°; O2-C3-C5-C6 -75°; C3 on C5 equatorial; Cl10 on C9 axial, 0.000
2: C1-O2-C3-O4 0°; O2-C3-C5-C6 -58°; C3 on C5 axial; Cl10 on C9 equatorial, 0.016
3: C1-O2-C3-O4 0°; O2-C3-C5-C6 175°; C3 on C5 axial; Cl10 on C9 equatorial, 0.027
4: C1-O2-C3-O4 -1°; O2-C3-C5-C6 158°; C3 on C5 axial; Cl10 on C9 equatorial, 0.030
5: C1-O2-C3-O4 0°; O2-C3-C5-C6 65°; C3 on C5 equatorial; Cl10 on C9 axial, 0.050

COC(=O)[C@@H]1CCC[C@@H](F)C1

1: C1-O2-C3-O4 -1°; O2-C3-C5-C6 -77°; C3 on C5 equatorial; F10 on C9 axial, 0.000
2: C1-O2-C3-O4 1°; O2-C3-C5-C6 -161°; C3 on C5 equatorial; F10 on C9 axial, 0.014
3: C1-O2-C3-O4 0°; O2-C3-C5-C6 -58°; C3 on C5 axial; F10 on C9 equatorial, 0.037
4: C1-O2-C3-O4 0°; O2-C3-C5-C6 172°; C3 on C5 axial; F10 on C9 equatorial, 0.044
5: C1-O2-C3-O4 0°; O2-C3-C5-C6 66°; C3 on C5 equatorial; F10 on C9 axial, 0.047

COC(=O)[C@@H]1CCC[C@H](F)C1

1: C1-O2-C3-O4 3°; O2-C3-C5-C6 176°; C3 on C5 axial; F10 on C9 axial, 0.000
2: C1-O2-C3-O4 -2°; O2-C3-C5-C6 -5°; C3 on C5 axial; F10 on C9 axial, 0.048
3: C1-O2-C3-O4 4°; O2-C3-C5-C6 -173°, 0.224
4: C1-O2-C3-O4 0°; O2-C3-C5-C6 -39°, 0.231